# Isomers, computed (gas phase, 298.15 K)

## C14H14F3NO2S (±4 kJ/mol)

isomer: ΔH relative to the lowest isomer listed (kJ/mol)
CC(=O)C[C@](C)(COC(F)(F)F)c1ccc2ncsc2c1: 0
C#CCO[C@]1(OC)CCc2cc(C(F)(F)F)c(N)cc2S1: 243

## C14H15N (±1 kJ/mol)

N#Cc1ccc(/C=C/CC2CCC2)cc1: 0
N#Cc1ccc(/C=C\CC2CCC2)cc1: 9

## C4H6BFO3 (±1.7 kJ/mol)

O=C(/C=C/F)CB(O)O: 0
O=C=C(CF)CB(O)O: 39

## C14H22O2Si (±3 kJ/mol)

CC(=O)O[C@H](C[Si](C)(C)C)c1ccc(C)cc1: 0
C[Si](C)(C)CC(=O)C[C@H](O)Cc1ccccc1: 32
Cc1ccc([C@H](O)CC(=O)C[Si](C)(C)C)cc1: 33
COc1ccc([C@H](CC=O)C[Si](C)(C)C)cc1: 122

## C9H14O (±0.8 kJ/mol)

O=C[C@H]1CC[C@H](C2CC2)C1: 0
O=C[C@H]1CC[C@@H](C2CC2)C1: 0

## C9H8FN5O6S3 (±1.4 kJ/mol)

O=C(O)[C@H](CS(=O)(=O)c1cnn(C(=O)O)c1[C@@H](F)S)c1nnsn1: 0
O=C(O)[C@H](CS(=O)(=O)c1cnn(C(=O)O)c1[C@H](F)S)c1nnsn1: 7

## C8H16O3Si (±0.9 kJ/mol)

CC(=O)O[C@H](O)/C=C/[Si](C)(C)C: 0
CC(=O)O[C@H](O)/C=C\[Si](C)(C)C: 7

## C7H7NO4 (±0.9 kJ/mol)

CC(=O)OCC(=O)/C=C(\O)C#N: 0
CC(=O)OCC(=O)/C=C(/O)C#N: 39